## Enthalpies of homolysis, calculated (gas phase, 298.15 K, machine-learned potential, ±0.6 kcal/mol)

### COCOc1cccc(C(F)(F)F)c1

{"bond": "C-O", "radicals_formed": "[CH2]OC + [O]c1cccc(C(F)(F)F)c1", "enthalpy_of_homolysis_kcal_per_mol": 71.2}
{"bond": "C-O", "radicals_formed": "methyl radical, [CH3] + [O]COc1cccc(C(F)(F)F)c1", "enthalpy_of_homolysis_kcal_per_mol": 84.6}
{"bond": "C-O", "radicals_formed": "methoxy radical, C[O] + [CH2]Oc1cccc(C(F)(F)F)c1", "enthalpy_of_homolysis_kcal_per_mol": 89.8}
{"bond": "C-H", "radicals_formed": "[CH2]OCOc1cccc(C(F)(F)F)c1 + hydrogen atom, [H]", "enthalpy_of_homolysis_kcal_per_mol": 97.8}
{"bond": "C-H", "radicals_formed": "CO[CH]Oc1cccc(C(F)(F)F)c1 + hydrogen atom, [H]", "enthalpy_of_homolysis_kcal_per_mol": 97.9}
{"bond": "C-O", "radicals_formed": "COC[O] + FC(F)(F)c1c[c]ccc1", "enthalpy_of_homolysis_kcal_per_mol": 101.2}
{"bond": "C-C", "radicals_formed": "COCOc1c[c]ccc1 + F[C](F)F", "enthalpy_of_homolysis_kcal_per_mol": 110.5}
{"bond": "C-H", "radicals_formed": "COCOc1c[c]cc(C(F)(F)F)c1 + hydrogen atom, [H]", "enthalpy_of_homolysis_kcal_per_mol": 113.2}
{"bond": "C-H", "radicals_formed": "COCOc1[c]ccc(C(F)(F)F)c1 + hydrogen atom, [H]", "enthalpy_of_homolysis_kcal_per_mol": 113.7}
{"bond": "C-H", "radicals_formed": "COCOc1[c]c(C(F)(F)F)ccc1 + hydrogen atom, [H]", "enthalpy_of_homolysis_kcal_per_mol": 114.7}
{"bond": "C-H", "radicals_formed": "COCOc1cc[c]c(C(F)(F)F)c1 + hydrogen atom, [H]", "enthalpy_of_homolysis_kcal_per_mol": 115.0}
{"bond": "C-F", "radicals_formed": "COCOc1cccc([C](F)F)c1 + fluorine atom, [F]", "enthalpy_of_homolysis_kcal_per_mol": 119.4}

### COCOc1cccc(C=O)c1

{"bond": "C-O", "radicals_formed": "[CH2]OC + [O]c1cccc(C=O)c1", "enthalpy_of_homolysis_kcal_per_mol": 70.9}
{"bond": "C-O", "radicals_formed": "methyl radical, [CH3] + [O]COc1cccc(C=O)c1", "enthalpy_of_homolysis_kcal_per_mol": 84.2}
{"bond": "C-O", "radicals_formed": "methoxy radical, C[O] + [CH2]Oc1cccc(C=O)c1", "enthalpy_of_homolysis_kcal_per_mol": 89.5}
{"bond": "C-H", "radicals_formed": "COCOc1cccc([C]=O)c1 + hydrogen atom, [H]", "enthalpy_of_homolysis_kcal_per_mol": 91.0}
{"bond": "C-H", "radicals_formed": "CO[CH]Oc1cccc(C=O)c1 + hydrogen atom, [H]", "enthalpy_of_homolysis_kcal_per_mol": 97.7}
{"bond": "C-H", "radicals_formed": "[CH2]OCOc1cccc(C=O)c1 + hydrogen atom, [H]", "enthalpy_of_homolysis_kcal_per_mol": 98.0}
{"bond": "C-C", "radicals_formed": "COCOc1c[c]ccc1 + formyl radical, [CH]=O", "enthalpy_of_homolysis_kcal_per_mol": 99.1}
{"bond": "C-O", "radicals_formed": "COC[O] + O=Cc1c[c]ccc1", "enthalpy_of_homolysis_kcal_per_mol": 101.0}
{"bond": "C-H", "radicals_formed": "COCOc1c[c]cc(C=O)c1 + hydrogen atom, [H]", "enthalpy_of_homolysis_kcal_per_mol": 112.9}
{"bond": "C-H", "radicals_formed": "COCOc1[c]ccc(C=O)c1 + hydrogen atom, [H]", "enthalpy_of_homolysis_kcal_per_mol": 113.7}
{"bond": "C-H", "radicals_formed": "COCOc1[c]c(C=O)ccc1 + hydrogen atom, [H]", "enthalpy_of_homolysis_kcal_per_mol": 114.3}
{"bond": "C-H", "radicals_formed": "COCOc1cc[c]c(C=O)c1 + hydrogen atom, [H]", "enthalpy_of_homolysis_kcal_per_mol": 114.3}

### COCOc1cccc(Cc2ccccc2)c1

{"bond": "C-O", "radicals_formed": "[CH2]OC + [O]c1cccc(Cc2ccccc2)c1", "enthalpy_of_homolysis_kcal_per_mol": 69.1}
{"bond": "C-H", "radicals_formed": "COCOc1cccc([CH]c2ccccc2)c1 + hydrogen atom, [H]", "enthalpy_of_homolysis_kcal_per_mol": 82.8}
{"bond": "C-O", "radicals_formed": "methyl radical, [CH3] + [O]COc1cccc(Cc2ccccc2)c1", "enthalpy_of_homolysis_kcal_per_mol": 83.9}
{"bond": "C-O", "radicals_formed": "methoxy radical, C[O] + [CH2]Oc1cccc(Cc2ccccc2)c1", "enthalpy_of_homolysis_kcal_per_mol": 89.3}
{"bond": "C-C", "radicals_formed": "[CH2]c1cccc(OCOC)c1 + phenyl radical, [c]1ccccc1", "enthalpy_of_homolysis_kcal_per_mol": 90.7}
{"bond": "C-C", "radicals_formed": "COCOc1c[c]ccc1 + benzyl radical, [CH2]c1ccccc1", "enthalpy_of_homolysis_kcal_per_mol": 90.7}
{"bond": "C-H", "radicals_formed": "[CH2]OCOc1cccc(Cc2ccccc2)c1 + hydrogen atom, [H]", "enthalpy_of_homolysis_kcal_per_mol": 97.5}
{"bond": "C-H", "radicals_formed": "CO[CH]Oc1cccc(Cc2ccccc2)c1 + hydrogen atom, [H]", "enthalpy_of_homolysis_kcal_per_mol": 97.7}
{"bond": "C-O", "radicals_formed": "COC[O] + [c]1cccc(Cc2ccccc2)c1", "enthalpy_of_homolysis_kcal_per_mol": 100.7}
{"bond": "C-H", "radicals_formed": "COCOc1cccc(Cc2c[c]ccc2)c1 + hydrogen atom, [H]", "enthalpy_of_homolysis_kcal_per_mol": 112.5}
{"bond": "C-H", "radicals_formed": "COCOc1c[c]cc(Cc2ccccc2)c1 + hydrogen atom, [H]", "enthalpy_of_homolysis_kcal_per_mol": 112.5}
{"bond": "C-H", "radicals_formed": "COCOc1cccc(Cc2[c]cccc2)c1 + hydrogen atom, [H]", "enthalpy_of_homolysis_kcal_per_mol": 112.7}
{"bond": "C-H", "radicals_formed": "COCOc1cccc(Cc2cc[c]cc2)c1 + hydrogen atom, [H]", "enthalpy_of_homolysis_kcal_per_mol": 112.8}
{"bond": "C-H", "radicals_formed": "COCOc1[c]c(Cc2ccccc2)ccc1 + hydrogen atom, [H]", "enthalpy_of_homolysis_kcal_per_mol": 113.4}
{"bond": "C-H", "radicals_formed": "COCOc1cc[c]c(Cc2ccccc2)c1 + hydrogen atom, [H]", "enthalpy_of_homolysis_kcal_per_mol": 113.5}
{"bond": "C-H", "radicals_formed": "COCOc1[c]ccc(Cc2ccccc2)c1 + hydrogen atom, [H]", "enthalpy_of_homolysis_kcal_per_mol": 113.8}

### COCOc1cccc(Cl)c1

{"bond": "C-O", "radicals_formed": "[CH2]OC + [O]c1cccc(Cl)c1", "enthalpy_of_homolysis_kcal_per_mol": 70.4}
{"bond": "C-O", "radicals_formed": "methyl radical, [CH3] + [O]COc1cccc(Cl)c1", "enthalpy_of_homolysis_kcal_per_mol": 84.4}
{"bond": "C-O", "radicals_formed": "methoxy radical, C[O] + [CH2]Oc1cccc(Cl)c1", "enthalpy_of_homolysis_kcal_per_mol": 89.6}
{"bond": "C-Cl", "radicals_formed": "COCOc1c[c]ccc1 + chlorine atom, [Cl]", "enthalpy_of_homolysis_kcal_per_mol": 96.7}
{"bond": "C-H", "radicals_formed": "CO[CH]Oc1cccc(Cl)c1 + hydrogen atom, [H]", "enthalpy_of_homolysis_kcal_per_mol": 97.8}
{"bond": "C-H", "radicals_formed": "[CH2]OCOc1cccc(Cl)c1 + hydrogen atom, [H]", "enthalpy_of_homolysis_kcal_per_mol": 97.8}
{"bond": "C-O", "radicals_formed": "COC[O] + Clc1c[c]ccc1", "enthalpy_of_homolysis_kcal_per_mol": 100.7}
{"bond": "C-H", "radicals_formed": "COCOc1c[c]cc(Cl)c1 + hydrogen atom, [H]", "enthalpy_of_homolysis_kcal_per_mol": 112.7}
{"bond": "C-H", "radicals_formed": "COCOc1[c]ccc(Cl)c1 + hydrogen atom, [H]", "enthalpy_of_homolysis_kcal_per_mol": 114.0}
{"bond": "C-H", "radicals_formed": "COCOc1[c]c(Cl)ccc1 + hydrogen atom, [H]", "enthalpy_of_homolysis_kcal_per_mol": 115.0}
{"bond": "C-H", "radicals_formed": "COCOc1cc[c]c(Cl)c1 + hydrogen atom, [H]", "enthalpy_of_homolysis_kcal_per_mol": 115.3}

### COCOc1cccc(N(C)C)c1

{"bond": "C-O", "radicals_formed": "[CH2]OC + CN(C)c1cccc([O])c1", "enthalpy_of_homolysis_kcal_per_mol": 68.5}
{"bond": "C-N", "radicals_formed": "C[N]c1cccc(OCOC)c1 + methyl radical, [CH3]", "enthalpy_of_homolysis_kcal_per_mol": 69.4}
{"bond": "C-O", "radicals_formed": "methyl radical, [CH3] + CN(C)c1cccc(OC[O])c1", "enthalpy_of_homolysis_kcal_per_mol": 83.7}
{"bond": "C-O", "radicals_formed": "methoxy radical, C[O] + [CH2]Oc1cccc(N(C)C)c1", "enthalpy_of_homolysis_kcal_per_mol": 89.1}
{"bond": "C-H", "radicals_formed": "[CH2]N(C)c1cccc(OCOC)c1 + hydrogen atom, [H]", "enthalpy_of_homolysis_kcal_per_mol": 90.1}
{"bond": "C-N", "radicals_formed": "COCOc1c[c]ccc1 + C[N]C", "enthalpy_of_homolysis_kcal_per_mol": 94.4}
{"bond": "C-H", "radicals_formed": "CO[CH]Oc1cccc(N(C)C)c1 + hydrogen atom, [H]", "enthalpy_of_homolysis_kcal_per_mol": 97.3}
{"bond": "C-H", "radicals_formed": "[CH2]OCOc1cccc(N(C)C)c1 + hydrogen atom, [H]", "enthalpy_of_homolysis_kcal_per_mol": 97.5}
{"bond": "C-O", "radicals_formed": "COC[O] + CN(C)c1c[c]ccc1", "enthalpy_of_homolysis_kcal_per_mol": 100.3}
{"bond": "C-H", "radicals_formed": "COCOc1[c]c(N(C)C)ccc1 + hydrogen atom, [H]", "enthalpy_of_homolysis_kcal_per_mol": 111.6}
{"bond": "C-H", "radicals_formed": "COCOc1cc[c]c(N(C)C)c1 + hydrogen atom, [H]", "enthalpy_of_homolysis_kcal_per_mol": 112.1}
{"bond": "C-H", "radicals_formed": "COCOc1c[c]cc(N(C)C)c1 + hydrogen atom, [H]", "enthalpy_of_homolysis_kcal_per_mol": 112.1}
{"bond": "C-H", "radicals_formed": "COCOc1[c]ccc(N(C)C)c1 + hydrogen atom, [H]", "enthalpy_of_homolysis_kcal_per_mol": 114.4}

### COCOc1cccc(N)c1

{"bond": "C-O", "radicals_formed": "[CH2]OC + Nc1cccc([O])c1", "enthalpy_of_homolysis_kcal_per_mol": 68.6}
{"bond": "C-O", "radicals_formed": "methyl radical, [CH3] + Nc1cccc(OC[O])c1", "enthalpy_of_homolysis_kcal_per_mol": 83.8}
{"bond": "C-O", "radicals_formed": "methoxy radical, C[O] + [CH2]Oc1cccc(N)c1", "enthalpy_of_homolysis_kcal_per_mol": 89.2}
{"bond": "N-H", "radicals_formed": "COCOc1cccc([NH])c1 + hydrogen atom, [H]", "enthalpy_of_homolysis_kcal_per_mol": 90.7}
{"bond": "C-H", "radicals_formed": "CO[CH]Oc1cccc(N)c1 + hydrogen atom, [H]", "enthalpy_of_homolysis_kcal_per_mol": 97.4}
{"bond": "C-H", "radicals_formed": "[CH2]OCOc1cccc(N)c1 + hydrogen atom, [H]", "enthalpy_of_homolysis_kcal_per_mol": 97.5}
{"bond": "C-O", "radicals_formed": "COC[O] + Nc1c[c]ccc1", "enthalpy_of_homolysis_kcal_per_mol": 100.4}
{"bond": "C-N", "radicals_formed": "COCOc1c[c]ccc1 + amino radical, [NH2]", "enthalpy_of_homolysis_kcal_per_mol": 104.0}
{"bond": "C-H", "radicals_formed": "COCOc1c[c]cc(N)c1 + hydrogen atom, [H]", "enthalpy_of_homolysis_kcal_per_mol": 112.4}
{"bond": "C-H", "radicals_formed": "COCOc1[c]c(N)ccc1 + hydrogen atom, [H]", "enthalpy_of_homolysis_kcal_per_mol": 113.9}
{"bond": "C-H", "radicals_formed": "COCOc1cc[c]c(N)c1 + hydrogen atom, [H]", "enthalpy_of_homolysis_kcal_per_mol": 114.1}
{"bond": "C-H", "radicals_formed": "COCOc1[c]ccc(N)c1 + hydrogen atom, [H]", "enthalpy_of_homolysis_kcal_per_mol": 114.3}